**Computed conformers (isolated molecules, atoms numbered as in the SMILES, hydrogens last, ±0.4 kJ/mol)**

**CC[C@H]1CO[C@@](NO)(C(F)(F)F)N1**

conformer: shape | ΔE (kJ/mol)
1: C1-C2-C3-C4 66°; O5-C6-N7-O8 -62°; C6-N7-O8-H23 -130°; O5-C6-C9-F10 52° | 0.00
2: C1-C2-C3-C4 180°; O5-C6-N7-O8 -76°; C6-N7-O8-H23 107°; O5-C6-C9-F10 -57° | 2.77
3: C1-C2-C3-C4 63°; O5-C6-N7-O8 165°; C6-N7-O8-H23 101°; O5-C6-C9-F10 169° | 5.66
4: C1-C2-C3-C4 63°; O5-C6-N7-O8 67°; C6-N7-O8-H23 -103°; O5-C6-C9-F10 -167° | 6.07
5: C1-C2-C3-C4 178°; O5-C6-N7-O8 67°; C6-N7-O8-H23 -104°; O5-C6-C9-F10 -46° | 6.28

**CC(C)(C)[C@H]1C[C@H]2CS[C@H](S)C[C@]21[C@H](N)OC(F)(F)F**

1: C1-C2-C5-C6 63°; S9-C10-S11-H37 -61°; C12-C13-C14-N15 54°; C13-C14-N15-H41 -61°; C13-C14-O16-C17 -142° | 0.00
2: C1-C2-C5-C6 58°; S9-C10-S11-H37 44°; C12-C13-C14-N15 -179°; C13-C14-N15-H41 -67°; C13-C14-O16-C17 -146° | 1.04
3: C1-C2-C5-C6 -54°; S9-C10-S11-H37 -63°; C12-C13-C14-N15 175°; C13-C14-N15-H41 -69°; C13-C14-O16-C17 -142° | 2.81
4: C1-C2-C5-C6 64°; S9-C10-S11-H37 60°; C12-C13-C14-N15 54°; C13-C14-N15-H41 -62°; C13-C14-O16-C17 -142° | 4.86
5: C1-C2-C5-C6 -175°; S9-C10-S11-H37 156°; C12-C13-C14-N15 -62°; C13-C14-N15-H41 -62°; C13-C14-O16-C17 -149° | 8.71

**CC(C)(C)[C@H]1C[C@H]2CS[C@H](S)C[C@@]21[C@H](N)OC(F)(F)F**

1: C1-C2-C5-C6 178°; S9-C10-S11-H37 -63°; C12-C13-C14-N15 -57°; C13-C14-N15-H41 -60°; C13-C14-O16-C17 -156°; C6 on C7 equatorial; S11 on C10 equatorial; C14 on C13 axial; C5 on C13 equatorial | 0.00
2: C1-C2-C5-C6 63°; S9-C10-S11-H37 61°; C12-C13-C14-N15 -57°; C13-C14-N15-H41 175°; C13-C14-O16-C17 -156°; C6 on C7 equatorial; S11 on C10 equatorial; C14 on C13 axial; C5 on C13 equatorial | 3.48
3: C1-C2-C5-C6 -56°; S9-C10-S11-H37 149°; C12-C13-C14-N15 -58°; C13-C14-N15-H41 -61°; C13-C14-O16-C17 -156°; C6 on C7 equatorial; S11 on C10 equatorial; C14 on C13 axial; C5 on C13 equatorial | 6.87